**Heats of reaction (computed, isolated molecules, 298.15 K, machine-learned potential, ±0.6 kcal/mol)**

| reaction | heat of reaction (kcal/mol) |
| --- | --- |
| C=CS(=O)(=O)CCC1CO1 + Cl (hydrogen chloride) -> O=S(=O)(CCCl)CCC1CO1 | -15.9 |
| C=CS(=O)(=O)CCC1CO1 + [H][H] (hydrogen) -> CCS(=O)(=O)CCC1CO1 | -33.7 |
| C=CS(=O)(=O)CCC1CO1 + ClCl (chlorine) -> C=CS(=O)(=O)CC(Cl)C1CO1 + Cl (hydrogen chloride) | -27.3 |
| C=CS(=O)(=O)CCC1CO1 + O (water) -> O=S(=O)(CCO)CCC1CO1 | -12.7 |
| C=CS(=O)(=O)CCC1CO1 + ClCl (chlorine) -> C=CS(=O)(=O)C(Cl)CC1CO1 + Cl (hydrogen chloride) | -26.0 |
| C=CS(=O)(=O)CCC1CO1 + O (water) -> C=CS(=O)(=O)CCC(O)CO | -24.1 |
| C=CS(=O)(=O)CCC1CO1 + C=CC=C (1,3-butadiene) -> O=S(=O)(CCC1CO1)C1CC=CCC1 | -43.4 |
| C=CS(=O)(=O)CCC1CO1 + O (water) -> CC(O)S(=O)(=O)CCC1CO1 | -15.4 |